Acidities (computed, gas phase, 298.15 K, machine-learned potential, ±3 kJ/mol)

CC(C)(C)c1cccc(C(=O)OC[N+](=O)[O-])c1

ion formed	atom	deprotonation enthalpy (kJ/mol)
CC(C)(C)c1cccc(C(=O)O[CH-][N+](=O)[O-])c1	C	1466

CC(C)COC(=O)c1cccc(CN)c1

ion formed	atom	deprotonation enthalpy (kJ/mol)
CC(C)COC(=O)c1cccc(C[NH-])c1	N	1619

CC(C)COC(=O)c1cccc(O)c1

ion formed	atom	deprotonation enthalpy (kJ/mol)
CC(C)COC(=O)c1cccc([O-])c1	O	1436

CC(C)c1cccc(C(=O)OCC#N)c1

ion formed	atom	deprotonation enthalpy (kJ/mol)
CC(C)c1cccc(C(=O)O[CH-]C#N)c1	C	1513